## Computed deprotonation enthalpies (isolated molecules, 298.15 K, from a machine-learned potential, ±0.4 kcal/mol)

### C=CCC#CCN

ion formed: atom; deprotonation enthalpy (kcal/mol)
- C=CCC#CC[NH-]: N; 391.7

### C=CCC#CCO

- C=CCC#CC[O-]: O; 371.2

### C=CCC#CCS(C)=O

- C=CCC#C[CH-]S(C)=O: C; 358.9
- C=CCC#CCS([CH2-])=O: C; 371.0